Bond lengths and angles of C=C[C@@H](O/C=C\c1ccncc1)C(F)(F)F, calculated (gas phase, atoms numbered as in the SMILES, hydrogens last)

| bond | length (Å) |
| --- | --- |
| C1=C2 | 1.329 |
| C2-C3 | 1.499 |
| C3-O4 | 1.406 |
| O4-C5 | 1.361 |
| C5=C6 | 1.337 |
| C6-C7 | 1.460 |
| C7:C8 | 1.399 |
| C8:C9 | 1.389 |
| C9:N10 | 1.336 |
| N10:C11 | 1.336 |
| C11:C12 | 1.387 |
| C3-C13 | 1.527 |
| C13-F14 | 1.328 |
| C13-F15 | 1.338 |
| C13-F16 | 1.335 |
| C12:C7 | 1.398 |

| angle | value (degrees) |
| --- | --- |
| C1-C2-C3 | 123.5 |
| C2-C3-O4 | 110.5 |
| C2-C3-C13 | 111.1 |
| O4-C3-C13 | 108.6 |
| C3-O4-C5 | 116.8 |
| O4-C5-C6 | 123.0 |
| C5-C6-C7 | 128.8 |
| C6-C7-C8 | 124.8 |
| C6-C7-C12 | 118.6 |
| C8-C7-C12 | 116.6 |
| C7-C8-C9 | 119.0 |
| C8-C9-N10 | 124.5 |
| C9-N10-C11 | 116.2 |
| N10-C11-C12 | 123.8 |